Computed conformers of C#Cc1cncc(OC)c1 (gas phase, atoms numbered as in the SMILES, hydrogens last, machine-learned potential, ±0.1 kcal/mol):

conformer: shape, ΔE (kcal/mol)
- 1: C6-C7-O8-C9 -180°, 0.00
- 2: C6-C7-O8-C9 0°, 0.22